**Bonds broken and formed, calculated (gas phase, 298.15 K, bond dissociation enthalpies in kJ/mol, machine-learned potential, ±2 kJ/mol)**

C#CC1CN(C(=O)OC)CCO1 + ammonia (N) -> C#CC1CN(N)CCO1 + methyl formate (COC=O): ΔH 170 kJ/mol
  broken: N-C in C#CC1CN(C(=O)OC)CCO1 405, N-H in ammonia (N) 449
  formed: N-N in C#CC1CN(N)CCO1 268, C-H in methyl formate (COC=O) 416